## Computed bond lengths and angles (gas phase, atoms numbered as in the SMILES, hydrogens last)

### CS(=O)(=O)c1cnc([N+](=O)[O-])nc1

bond: length (Å)
C1-S2: 1.764
S2=O3: 1.430
S2=O4: 1.430
S2-C5: 1.768
C5:C6: 1.389
C6:N7: 1.335
N7:C8: 1.318
C8-N9: 1.477
N9=O10: 1.217
N9-O11: 1.218
C8:N12: 1.318
N12:C13: 1.334
C13:C5: 1.390
C1-H14: 1.086
C1-H15: 1.088
C1-H16: 1.086
C6-H17: 1.082
C13-H18: 1.082

angle: value (degrees)
C1-S2-O3: 108.2
C1-S2-O4: 108.3
C1-S2-C5: 103.4
O3-S2-O4: 121.6
O3-S2-C5: 106.9
O4-S2-C5: 107.0
S2-C5-C6: 121.0
S2-C5-C13: 120.9
C6-C5-C13: 118.1
C5-C6-N7: 121.2
C6-N7-C8: 114.3
N7-C8-N9: 114.6
N7-C8-N12: 130.8
N9-C8-N12: 114.5

### CN(C)CBCC#N

bond: length (Å)
C1-N2: 1.451
N2-C3: 1.452
N2-C4: 1.453
C4-B5: 1.551
B5-C6: 1.578
C6-C7: 1.458
C7#N8: 1.156
C1-H9: 1.088
C1-H10: 1.089
C1-H11: 1.102
C3-H12: 1.101
C3-H13: 1.089
C3-H14: 1.089
C4-H15: 1.101
C4-H16: 1.110
B5-H17: 1.191
C6-H18: 1.094
C6-H19: 1.093

angle: value (degrees)
C1-N2-C3: 109.8
C1-N2-C4: 110.3
C3-N2-C4: 110.5
N2-C4-B5: 116.7
C4-B5-C6: 120.9
B5-C6-C7: 115.5
C6-C7-N8: 177.7

### CC(=O)[C@@H](C(N)=O)C(=O)Nc1nnsn1

bond: length (Å)
C1-C2: 1.499
C2=O3: 1.212
C2-C4: 1.529
C4-C5: 1.530
C5-N6: 1.336
C5=O7: 1.225
C4-C8: 1.542
C8=O9: 1.207
C8-N10: 1.371
N10-C11: 1.377
C11:N12: 1.377
N12:N13: 1.291
N13:S14: 1.653
S14:N15: 1.620
N15:C11: 1.313
C1-H16: 1.091
C1-H17: 1.085
C1-H18: 1.088
C4-H19: 1.093
N6-H20: 1.004
N6-H21: 1.009
N10-H22: 1.017

angle: value (degrees)
C1-C2-O3: 122.1
C1-C2-C4: 115.4
O3-C2-C4: 122.4
C2-C4-C5: 119.3
C2-C4-C8: 107.6
C5-C4-C8: 110.4
C4-C5-N6: 117.7
C4-C5-O7: 118.4
N6-C5-O7: 123.9
C4-C8-O9: 121.8
C4-C8-N10: 112.9
O9-C8-N10: 125.3
C8-N10-C11: 125.8
N10-C11-N12: 116.1

### CSc1ccc(/C(=N/O)NC(C)=O)cc1F

bond: length (Å)
C1-S2: 1.807
S2-C3: 1.761
C3:C4: 1.396
C4:C5: 1.387
C5:C6: 1.393
C6-C7: 1.473
C7=N8: 1.286
N8-O9: 1.408
C7-N10: 1.393
N10-C11: 1.388
C11-C12: 1.508
C11=O13: 1.208
C6:C14: 1.393
C14:C15: 1.379
C15-F16: 1.342
C15:C3: 1.393
C1-H17: 1.087
C1-H18: 1.085
C1-H19: 1.087
C4-H20: 1.080
C5-H21: 1.080
O9-H22: 0.959
N10-H23: 1.008
C12-H24: 1.085
C12-H25: 1.088
C12-H26: 1.090
C14-H27: 1.080

angle: value (degrees)
C1-S2-C3: 101.0
S2-C3-C4: 120.1
S2-C3-C15: 122.7
C4-C3-C15: 117.2
C3-C4-C5: 121.2
C4-C5-C6: 120.0
C5-C6-C7: 120.1
C5-C6-C14: 119.7
C7-C6-C14: 120.2
C6-C7-N8: 117.3
C6-C7-N10: 121.0
N8-C7-N10: 121.5
C7-N8-O9: 110.4
C7-N10-C11: 125.2

### ON[C@@H]1CC[C@@H](OCCOC(F)(F)F)[C@@H]2CCN[C@@H]21

bond: length (Å)
O1-N2: 1.445
N2-C3: 1.461
C3-C4: 1.522
C4-C5: 1.523
C5-C6: 1.519
C6-O7: 1.428
O7-C8: 1.408
C8-C9: 1.512
C9-O10: 1.440
O10-C11: 1.334
C11-F12: 1.342
C11-F13: 1.320
C11-F14: 1.339
C6-C15: 1.527
C15-C16: 1.528
C16-C17: 1.533
C17-N18: 1.479
N18-C19: 1.472
C19-C3: 1.532
C19-C15: 1.532
O1-H20: 0.959
N2-H21: 1.017
C3-H22: 1.094
C4-H23: 1.089
C4-H24: 1.093
C5-H25: 1.091
C5-H26: 1.094
C6-H27: 1.092
C8-H28: 1.093
C8-H29: 1.093
C9-H30: 1.086
C9-H31: 1.088
C15-H32: 1.091
C16-H33: 1.088
C16-H34: 1.091
C17-H35: 1.089
C17-H36: 1.091
N18-H37: 1.010
C19-H38: 1.094

angle: value (degrees)
O1-N2-C3: 108.0
N2-C3-C4: 106.8
N2-C3-C19: 112.7
C4-C3-C19: 112.6
C3-C4-C5: 110.7
C4-C5-C6: 108.9
C5-C6-O7: 113.7
C5-C6-C15: 111.5
O7-C6-C15: 111.8
C6-O7-C8: 116.2
O7-C8-C9: 105.2
C8-C9-O10: 109.3
C9-O10-C11: 115.3
O10-C11-F12: 112.7